Reaction energies, calculated (isolated molecules, 298.15 K, from a machine-learned potential, ±3 kJ/mol):

reaction: type; heat of reaction (kJ/mol); Gibbs energy of reaction (kJ/mol)
CP(C)C(O)C=CC(=O)S + chlorine, ClCl -> CP(CCl)C(O)C=CC(=O)S + hydrogen chloride, Cl: chlorination of a saturated carbon; -111.5; -106.9